A distorted molecule: calculated positions (Å) and forces (eV/Å, ±0.009); atoms in the order of the SMILES, hydrogens last

CC(=O)OCOC(=O)/C=C\CCl

Energy above the relaxed shape: 0.782 eV

atom x y z Fx Fy Fz
C1 -1.987 -3.117 0.929 -0.112 -0.633 -0.115
C2 -0.856 -2.356 1.545 1.213 -7.162 0.135
O3 0.145 -2.824 2.012 1.202 -1.286 0.488
O4 -1.083 -1.178 1.516 -1.608 11.013 -0.133
C5 -0.094 -0.192 2.025 0.376 -1.497 -0.287
O6 0.896 0.030 1.041 -0.427 -0.207 0.298
C7 0.620 1.011 0.143 -0.023 0.150 -0.184
O8 -0.373 1.691 0.188 0.002 -0.044 0.031
C9 1.714 1.100 -0.843 0.000 -0.031 0.066
C10 1.669 1.834 -1.960 -0.005 0.009 -0.008
C11 0.538 2.685 -2.425 -0.008 0.022 -0.017
Cl12 0.286 2.426 -4.178 0.001 -0.004 0.006
H13 -1.798 -4.180 1.017 -0.064 -0.027 -0.038
H14 -2.079 -2.837 -0.119 0.014 -0.023 0.023
H15 -2.919 -2.853 1.423 0.000 -0.019 0.008
H16 0.415 -0.678 2.848 -0.010 0.092 0.001
H17 -0.571 0.742 2.297 -0.547 -0.338 -0.278
H18 2.590 0.508 -0.624 0.001 -0.002 0.000
H19 2.534 1.819 -2.612 -0.003 -0.003 0.001
H20 0.774 3.740 -2.303 0.007 -0.005 0.004
H21 -0.390 2.464 -1.916 -0.008 -0.003 -0.001